Calculated positions (Å) and forces (eV/Å, ±0.009), distorted molecules. Atoms in the order of the SMILES, hydrogens last

# CP(C)CC[C@H](Br)c1ccc(C(F)(F)F)cc1

Energy above the relaxed shape: 2.25 eV

{"atoms": ["C", "P", "C", "C", "C", "C", "Br", "C", "C", "C", "C", "C", "F", "F", "F", "C", "C", "H", "H", "H", "H", "H", "H", "H", "H", "H", "H", "H", "H", "H", "H", "H"],
 "positions": [[-2.79, -2.96, 0.41], [-2.2, -1.48, -0.23], [-3.66, -0.32, 0.09], [-1.14, -0.91, 1.13], [0.16, -1.74, 1.26], [1.14, -1.61, -0.04], [2.71, -2.65, 0.33], [1.43, -0.16, -0.29], [2.23, 0.62, 0.61], [2.5, 1.86, 0.42], [2.05, 2.5, -0.88], [2.33, 3.98, -1.22], [2.49, 4.17, -2.4], [1.36, 4.75, -0.68], [3.39, 4.41, -0.51], [1.37, 1.73, -1.79], [1.07, 0.46, -1.45], [-3.25, -2.82, 1.39], [-3.64, -3.34, -0.27], [-2.03, -3.76, 0.35], [-3.91, -0.4, 1.07], [-3.31, 0.6, -0.24], [-4.43, -0.69, -0.66], [-0.92, 0.14, 0.99], [-1.68, -1.05, 2.04], [0.03, -2.82, 1.39], [0.79, -1.39, 2.16], [0.6, -2.08, -0.85], [2.55, 0.22, 1.53], [3.12, 2.57, 1.05], [0.96, 2.26, -2.6], [0.49, -0.19, -2.16]],
 "forces": [[-2.32, -2.87, -0.2], [0.44, 2.84, -1.58], [0.55, -2.97, -4.01], [1.08, -1.2, -0.38], [2.28, 0.83, -0.04], [-2.17, 0.47, 2.08], [0.3, -0.11, -0.08], [1.85, 0.32, 0.67], [-1.83, -4.08, 0.47], [1.17, 7.65, -3.57], [1.16, -0.55, 2.22], [-0.95, -2.6, 7.74], [0.61, 1.56, -6.18], [-1.05, 0.25, -0.77], [1.33, -0.06, -0.24], [0.51, 2.97, 0.93], [-2.22, -4.03, -1.77], [0.32, -0.43, 0.15], [1.2, 0.55, 0.88], [-0.33, 0.36, 0.43], [-1.11, 0.09, 2.63], [0.28, 1.79, -0.19], [0.65, 0.65, 1.38], [0.16, 0.31, 0.04], [-0.54, 0.16, 0.94], [-0.4, 0.3, 0.06], [-1.03, -0.47, -1.29], [0.25, 0.09, -0.43], [0.43, -1.03, 1.11], [-0.98, -1.51, -0.5], [-0.22, -0.23, -1.13], [0.58, 0.95, 0.65]]}

# FC(F)(F)O/C=C(/Oc1ccccc1)C1CC1

Energy above the relaxed shape: 2.95 eV

{"atoms": ["F", "C", "F", "F", "O", "C", "C", "O", "C", "C", "C", "C", "C", "C", "C", "C", "C", "H", "H", "H", "H", "H", "H", "H", "H", "H", "H", "H"],
 "positions": [[-1.45, -5.0, -0.45], [-1.46, -4.01, 0.42], [-2.7, -3.53, 0.5], [-1.16, -4.5, 1.63], [-0.58, -3.08, 0.01], [-0.47, -1.97, 0.84], [-0.42, -0.76, 0.28], [-0.35, 0.31, 1.14], [0.65, 1.23, 0.91], [1.86, 0.88, 0.33], [2.83, 1.87, 0.15], [2.36, 2.95, 0.59], [1.37, 3.5, 1.14], [0.39, 2.53, 1.31], [-0.5, -0.5, -1.18], [-1.36, 0.65, -1.65], [-1.81, -0.76, -1.89], [-0.39, -2.15, 1.9], [2.05, -0.14, 0.04], [3.78, 1.6, -0.3], [3.35, 3.94, 0.4], [1.18, 4.52, 1.45], [-0.56, 2.77, 1.76], [0.39, -0.7, -1.75], [-1.0, 1.22, -2.49], [-1.87, 1.21, -0.89], [-1.75, -1.16, -2.89], [-2.62, -1.14, -1.29]],
 "forces": [[0.01, 0.0, 0.0], [-0.01, 0.0, -0.04], [0.0, 0.01, 0.0], [0.0, -0.01, 0.02], [0.0, 0.0, 0.02], [0.0, 0.02, -0.04], [-0.01, 0.03, 0.01], [-0.07, -0.1, 0.03], [-0.03, -0.1, -0.03], [-0.13, -1.64, -0.3], [0.08, -7.4, -1.71], [10.8, 11.07, -2.01], [-6.81, 0.4, 2.95], [-1.58, 0.01, 0.64], [0.03, -0.01, -0.01], [-0.02, 0.0, 0.02], [0.0, -0.01, 0.0], [0.01, 0.0, 0.02], [-0.14, -0.13, 0.03], [-0.03, 0.57, 0.14], [-2.47, -2.48, 0.47], [0.53, -0.07, -0.23], [-0.13, -0.15, 0.01], [-0.02, 0.0, 0.01], [0.0, 0.01, -0.01], [0.01, -0.01, -0.01], [0.0, 0.01, 0.01], [0.0, 0.0, 0.0]]}

# C[C@H](CC1CC1)OC(=O)C[S@](C)=O

Energy above the relaxed shape: 0.39 eV

{"atoms": ["C", "C", "C", "C", "C", "C", "O", "C", "O", "C", "S", "C", "O", "H", "H", "H", "H", "H", "H", "H", "H", "H", "H", "H", "H", "H", "H", "H", "H"],
 "positions": [[-1.94, -1.44, 0.47], [-0.71, -0.7, 0.01], [0.12, -1.45, -1.02], [-0.6, -1.62, -2.33], [-0.68, -0.46, -3.27], [0.19, -1.64, -3.6], [0.18, -0.51, 1.14], [-0.04, 0.57, 1.88], [-0.95, 1.35, 1.75], [1.06, 0.75, 2.9], [2.31, 1.92, 2.27], [1.31, 3.4, 2.36], [2.52, 1.59, 0.69], [-2.46, -0.87, 1.24], [-1.68, -2.42, 0.86], [-2.63, -1.57, -0.37], [-0.97, 0.28, -0.37], [0.41, -2.42, -0.61], [1.04, -0.89, -1.18], [-1.47, -2.27, -2.3], [-0.18, 0.45, -2.96], [-1.58, -0.31, -3.84], [1.26, -1.51, -3.52], [-0.14, -2.3, -4.39], [0.67, 1.15, 3.83], [1.59, -0.19, 3.07], [0.4, 3.27, 1.78], [1.92, 4.2, 1.94], [1.08, 3.62, 3.4]],
 "forces": [[-0.01, 0.0, 0.01], [0.02, -0.01, -0.03], [0.04, 0.0, 0.01], [-0.01, -0.01, 0.03], [-0.02, -0.01, -0.02], [0.02, -0.02, -0.02], [-0.01, 0.02, 0.07], [-0.02, -0.06, -0.16], [0.01, 0.03, 0.05], [0.13, -0.03, -0.13], [0.52, -0.9, -3.95], [0.08, 0.05, -0.23], [-0.75, 0.93, 4.33], [-0.01, 0.0, 0.0], [0.0, 0.0, 0.0], [0.01, 0.0, 0.01], [0.0, 0.01, 0.0], [-0.01, 0.01, 0.0], [-0.02, 0.0, 0.01], [0.0, 0.01, -0.01], [0.01, 0.01, 0.01], [0.01, 0.0, 0.01], [-0.02, 0.0, 0.0], [0.0, 0.02, 0.02], [0.03, 0.03, -0.02], [0.0, 0.01, 0.0], [0.01, -0.01, 0.0], [-0.03, -0.03, 0.01], [0.03, -0.05, 0.02]]}